Bond lengths and angles, calculated (isolated molecules, atoms numbered as in the SMILES, hydrogens last)

**Brc1ccc(-c2ccncc2)o1**

{"bond": "Br1-C2", "length_angstrom": 1.849}
{"bond": "C2:C3", "length_angstrom": 1.356}
{"bond": "C3:C4", "length_angstrom": 1.428}
{"bond": "C4:C5", "length_angstrom": 1.362}
{"bond": "C5-C6", "length_angstrom": 1.452}
{"bond": "C6:C7", "length_angstrom": 1.394}
{"bond": "C7:C8", "length_angstrom": 1.389}
{"bond": "C8:N9", "length_angstrom": 1.335}
{"bond": "N9:C10", "length_angstrom": 1.337}
{"bond": "C10:C11", "length_angstrom": 1.386}
{"bond": "C5:O12", "length_angstrom": 1.370}
{"bond": "O12:C2", "length_angstrom": 1.350}
{"bond": "C11:C6", "length_angstrom": 1.396}

{"angle": "Br1-C2-C3", "value_degrees": 131.8}
{"angle": "Br1-C2-O12", "value_degrees": 116.5}
{"angle": "C3-C2-O12", "value_degrees": 111.7}
{"angle": "C2-C3-C4", "value_degrees": 105.2}
{"angle": "C3-C4-C5", "value_degrees": 106.9}
{"angle": "C4-C5-C6", "value_degrees": 133.5}
{"angle": "C4-C5-O12", "value_degrees": 109.7}
{"angle": "C6-C5-O12", "value_degrees": 116.9}
{"angle": "C5-C6-C7", "value_degrees": 121.7}
{"angle": "C5-C6-C11", "value_degrees": 120.8}
{"angle": "C7-C6-C11", "value_degrees": 117.5}
{"angle": "C6-C7-C8", "value_degrees": 118.8}
{"angle": "C7-C8-N9", "value_degrees": 124.2}
{"angle": "C8-N9-C10", "value_degrees": 116.5}

**Brc1ccc(Oc2ccccc2)o1**

{"bond": "Br1-C2", "length_angstrom": 1.851}
{"bond": "C2:C3", "length_angstrom": 1.353}
{"bond": "C3:C4", "length_angstrom": 1.437}
{"bond": "C4:C5", "length_angstrom": 1.351}
{"bond": "C5-O6", "length_angstrom": 1.339}
{"bond": "O6-C7", "length_angstrom": 1.389}
{"bond": "C7:C8", "length_angstrom": 1.388}
{"bond": "C8:C9", "length_angstrom": 1.388}
{"bond": "C9:C10", "length_angstrom": 1.392}
{"bond": "C10:C11", "length_angstrom": 1.389}
{"bond": "C11:C12", "length_angstrom": 1.392}
{"bond": "C5:O13", "length_angstrom": 1.364}
{"bond": "O13:C2", "length_angstrom": 1.359}
{"bond": "C12:C7", "length_angstrom": 1.387}

{"angle": "Br1-C2-C3", "value_degrees": 131.9}
{"angle": "Br1-C2-O13", "value_degrees": 116.4}
{"angle": "C3-C2-O13", "value_degrees": 111.6}
{"angle": "C2-C3-C4", "value_degrees": 105.6}
{"angle": "C3-C4-C5", "value_degrees": 105.7}
{"angle": "C4-C5-O6", "value_degrees": 132.1}
{"angle": "C4-C5-O13", "value_degrees": 111.5}
{"angle": "O6-C5-O13", "value_degrees": 116.3}
{"angle": "C5-O6-C7", "value_degrees": 117.4}
{"angle": "O6-C7-C8", "value_degrees": 115.5}
{"angle": "O6-C7-C12", "value_degrees": 123.0}
{"angle": "C8-C7-C12", "value_degrees": 121.5}
{"angle": "C7-C8-C9", "value_degrees": 119.1}
{"angle": "C8-C9-C10", "value_degrees": 120.4}

**Brc1ccco1**

{"bond": "Br1-C2", "length_angstrom": 1.851}
{"bond": "C2:C3", "length_angstrom": 1.354}
{"bond": "C3:C4", "length_angstrom": 1.433}
{"bond": "C4:C5", "length_angstrom": 1.353}
{"bond": "C5:O6", "length_angstrom": 1.366}
{"bond": "O6:C2", "length_angstrom": 1.352}

{"angle": "Br1-C2-C3", "value_degrees": 131.6}
{"angle": "Br1-C2-O6", "value_degrees": 116.6}
{"angle": "C3-C2-O6", "value_degrees": 111.8}
{"angle": "C2-C3-C4", "value_degrees": 105.2}
{"angle": "C3-C4-C5", "value_degrees": 106.4}
{"angle": "C4-C5-O6", "value_degrees": 110.6}
{"angle": "C5-O6-C2", "value_degrees": 106.0}